Computed conformers of N#C/C=C\[C@@H](O)[C@@H]1CO1 (isolated molecules, atoms numbered as in the SMILES, hydrogens last, from a machine-learned potential, ±0.1 kcal/mol)

conformer,shape,ΔE (kcal/mol)
1,C3-C4-C5-O6 152°; C4-C5-O6-H13 164°; C4-C5-C7-C8 -86°; hydrogen bond O6-H···O9 2.19 Å,0.00
2,C3-C4-C5-O6 126°; C4-C5-O6-H13 73°; C4-C5-C7-C8 20°,2.01
3,C3-C4-C5-O6 -33°; C4-C5-O6-H13 160°; C4-C5-C7-C8 -88°; hydrogen bond O6-H···O9 2.15 Å,2.32
4,C3-C4-C5-O6 123°; C4-C5-O6-H13 -62°; C4-C5-C7-C8 140°,2.70
5,C3-C4-C5-O6 142°; C4-C5-O6-H13 -175°; C4-C5-C7-C8 38°,3.21

16
N#C/C=C\[C@@H](O)[C@@H]1CO1 conformer 1, 0.00 kcal/mol
N -0.315 1.630 3.132
C -0.696 1.722 2.042
C -1.149 1.829 0.689
C -1.074 0.801 -0.163
C -0.495 -0.536 0.172
O -1.132 -1.497 -0.638
C 1.002 -0.531 -0.076
C 1.546 -0.832 -1.395
O 1.546 -1.821 -0.348
H -1.547 2.786 0.386
H -1.421 0.923 -1.181
H -0.657 -0.753 1.233
H -0.581 -2.288 -0.597
H 1.582 0.073 0.613
H 2.526 -0.464 -1.661
H 0.864 -1.043 -2.208

16
N#C/C=C\[C@@H](O)[C@@H]1CO1 conformer 2, 2.01 kcal/mol
N 2.982 -0.974 -1.581
C 2.425 -0.087 -1.087
C 1.731 1.014 -0.491
C 0.687 0.845 0.326
C 0.142 -0.484 0.756
O 0.089 -0.548 2.174
C -1.228 -0.766 0.197
C -1.780 -0.086 -0.970
O -2.168 0.304 0.354
H 2.091 2.001 -0.745
H 0.195 1.720 0.732
H 0.819 -1.281 0.448
H -0.634 0.018 2.463
H -1.622 -1.740 0.467
H -2.556 -0.575 -1.543
H -1.176 0.640 -1.499

16
N#C/C=C\[C@@H](O)[C@@H]1CO1 conformer 3, 2.32 kcal/mol
N -1.960 1.260 -1.981
C -0.845 0.954 -1.910
C 0.511 0.498 -1.939
C 1.263 0.227 -0.866
C 0.856 0.391 0.567
O -0.021 1.478 0.696
C 0.208 -0.886 1.076
C -1.226 -1.104 0.928
O -0.661 -0.685 2.188
H 0.914 0.336 -2.928
H 2.257 -0.164 -1.042
H 1.762 0.562 1.161
H -0.493 1.349 1.527
H 0.866 -1.743 1.165
H -1.826 -0.355 0.430
H -1.605 -2.116 0.928

16
N#C/C=C\[C@@H](O)[C@@H]1CO1 conformer 4, 2.70 kcal/mol
N -0.926 -2.612 -2.027
C -1.412 -1.781 -1.382
C -2.032 -0.747 -0.610
C -1.349 0.296 -0.126
C 0.122 0.511 -0.303
O 0.372 1.769 -0.915
C 0.808 0.560 1.035
C 2.105 -0.076 1.233
O 0.899 -0.692 1.703
H -3.094 -0.849 -0.443
H -1.880 1.055 0.436
H 0.552 -0.308 -0.885
H -0.031 1.766 -1.786
H 0.529 1.400 1.663
H 2.575 -0.578 0.397
H 2.762 0.287 2.011